Acidities (calculated, gas phase, 298.15 K, ±0.5 kcal/mol)

**CS(=O)(=O)COc1cccc(-c2ccccc2)c1**

ion formed	atom	deprotonation enthalpy (kcal/mol)
CS(=O)(=O)[CH-]Oc1cccc(-c2ccccc2)c1	C	357.3
[CH2-]S(=O)(=O)COc1cccc(-c2ccccc2)c1	C	358.9

**CSc1c[nH]c(C=O)n1**

ion formed	atom	deprotonation enthalpy (kcal/mol)
CSc1c[n-]c(C=O)n1	N	333.4

**CC(=O)NCC(=O)C=CCOC(C)=O**

ion formed	atom	deprotonation enthalpy (kcal/mol)
CC(=O)N[CH-]C(=O)C=CCOC(C)=O	C	343.8
CC(=O)[N-]CC(=O)C=CCOC(C)=O	N	350.3
[CH2-]C(=O)OCC=CC(=O)CNC(C)=O	C	353.7
[CH2-]C(=O)NCC(=O)C=CCOC(C)=O	C	370.6

**CP(C)c1cccc(S(C)=O)c1**

ion formed	atom	deprotonation enthalpy (kcal/mol)
[CH2-]S(=O)c1cccc(P(C)C)c1	C	367.3

**[O-][N+]#CCO**

ion formed	atom	deprotonation enthalpy (kcal/mol)
[O-]CC#[N+][O-]	O	354.3
[O-][N+]#C[CH-]O	C	361.5